Molecules relaxed and distorted, calculated positions (Å). Atoms in the order of the SMILES, hydrogens last

**O=C(CO)/N=C/O**

0.434 eV higher:
Positions:
O1 0.753 0.640 1.285
C2 0.356 -0.045 0.367
C3 0.514 -1.541 0.383
O4 1.105 -1.980 1.570
N5 -0.238 0.447 -0.809
C6 -0.829 1.506 -0.774
O7 -1.407 2.175 -1.709
H8 -0.473 -1.991 0.248
H9 1.116 -1.816 -0.488
H10 1.316 -1.183 2.073
H11 -0.960 2.100 0.254
H12 -1.242 1.636 -2.493

Relaxed:
Positions:
O1 0.753 0.640 1.285
C2 0.356 -0.045 0.367
C3 0.514 -1.541 0.383
O4 1.105 -1.980 1.570
N5 -0.238 0.447 -0.809
C6 -0.841 1.560 -0.681
O7 -1.407 2.175 -1.709
H8 -0.473 -1.991 0.248
H9 1.116 -1.816 -0.488
H10 1.316 -1.183 2.073
H11 -0.960 2.100 0.254
H12 -1.242 1.636 -2.493

**CS(=O)(=O)CC=C=COC(F)(F)F**

2.762 eV higher:
Positions:
C1 -1.282 1.533 0.363
S2 -2.106 0.809 -1.059
O3 -1.720 1.684 -2.176
O4 -3.570 0.537 -0.832
C5 -1.303 -0.784 -1.174
C6 0.164 -0.546 -1.366
C7 1.190 -1.182 -0.645
C8 2.017 -1.735 0.071
O9 2.608 -1.120 1.122
C10 2.204 0.027 1.679
F11 2.928 0.181 2.813
F12 2.336 1.059 0.989
F13 0.962 -0.059 2.065
H14 -0.331 1.710 0.357
H15 -1.436 0.907 1.286
H16 -1.904 2.436 0.476
H17 -1.748 -1.265 -1.840
H18 -1.385 -1.365 -0.338
H19 0.421 -0.068 -2.169
H20 2.404 -2.676 0.031

Relaxed:
Positions:
C1 -1.378 1.578 0.407
S2 -2.097 0.816 -1.010
O3 -1.712 1.571 -2.168
O4 -3.479 0.561 -0.739
C5 -1.280 -0.770 -1.116
C6 0.187 -0.627 -1.375
C7 1.103 -1.153 -0.603
C8 2.006 -1.733 0.139
O9 2.626 -1.202 1.268
C10 2.165 -0.037 1.766
F11 2.876 0.243 2.839
F12 2.282 0.972 0.905
F13 0.879 -0.109 2.117
H14 -0.311 1.707 0.248
H15 -1.578 0.970 1.284
H16 -1.869 2.544 0.495
H17 -1.792 -1.244 -1.955
H18 -1.494 -1.323 -0.204
H19 0.474 -0.040 -2.241
H20 2.391 -2.720 -0.054

**COc1ccc([C@@H]2CCC=C2F)cc1**

0.382 eV higher:
Positions:
C1 0.033 -3.813 2.921
O2 0.509 -2.483 2.952
C3 0.210 -1.699 1.882
C4 0.669 -0.380 1.950
C5 0.418 0.495 0.911
C6 -0.297 0.087 -0.221
C7 -0.528 1.035 -1.368
C8 0.744 1.352 -2.189
C9 0.636 2.833 -2.610
C10 -0.322 3.408 -1.604
C11 -0.937 2.420 -0.963
F12 -1.904 2.572 -0.051
C13 -0.753 -1.222 -0.269
C14 -0.505 -2.122 0.768
H15 -1.057 -3.841 2.863
H16 0.454 -4.364 2.078
H17 0.357 -4.270 3.850
H18 1.213 -0.067 2.830
H19 0.773 1.515 0.979
H20 -1.308 0.613 -2.011
H21 0.869 0.674 -3.031
H22 1.605 1.228 -1.532
H23 1.607 3.328 -2.602
H24 0.234 2.936 -3.620
H25 -0.532 4.458 -1.472
H26 -1.315 -1.558 -1.131
H27 -0.831 -3.012 0.701

Relaxed:
Positions:
C1 0.033 -3.813 2.921
O2 0.509 -2.483 2.952
C3 0.210 -1.699 1.882
C4 0.669 -0.380 1.950
C5 0.418 0.495 0.911
C6 -0.297 0.087 -0.221
C7 -0.528 1.035 -1.368
C8 0.744 1.352 -2.189
C9 0.636 2.833 -2.610
C10 -0.322 3.408 -1.604
C11 -0.937 2.420 -0.963
F12 -1.904 2.572 -0.051
C13 -0.753 -1.222 -0.269
C14 -0.505 -2.122 0.768
H15 -1.057 -3.841 2.863
H16 0.454 -4.364 2.078
H17 0.357 -4.270 3.850
H18 1.213 -0.067 2.830
H19 0.773 1.515 0.979
H20 -1.308 0.613 -2.011
H21 0.869 0.674 -3.031
H22 1.605 1.228 -1.532
H23 1.607 3.328 -2.602
H24 0.234 2.936 -3.620
H25 -0.532 4.458 -1.472
H26 -1.315 -1.558 -1.131
H27 -0.875 -3.133 0.692

**C=C(C=O)CO/C=C\CCO**

1.797 eV higher:
Positions:
C1 -0.348 -2.433 0.704
C2 -1.345 -1.609 1.093
C3 -2.463 -2.370 1.902
O4 -3.401 -1.841 2.279
C5 -1.573 -0.172 0.931
O6 -0.463 0.254 0.223
C7 -0.460 1.667 -0.026
C8 0.613 2.327 -0.476
C9 1.932 1.657 -0.516
C10 2.234 0.811 -1.846
O11 1.484 -0.374 -1.929
H12 -0.216 -3.493 0.738
H13 0.472 -1.976 0.132
H14 -2.272 -3.409 1.935
H15 -1.576 0.253 1.947
H16 -2.441 -0.017 0.385
H17 -1.414 2.148 0.022
H18 0.491 3.324 -0.741
H19 2.745 2.362 -0.539
H20 2.220 0.952 0.186
H21 1.906 1.541 -2.781
H22 3.218 0.616 -2.007
H23 0.699 -0.196 -1.545

Relaxed:
Positions:
C1 -0.349 -2.408 0.645
C2 -1.374 -1.685 1.108
C3 -2.452 -2.362 1.848
O4 -3.415 -1.783 2.301
C5 -1.525 -0.209 0.935
O6 -0.410 0.281 0.212
C7 -0.448 1.618 -0.071
C8 0.650 2.263 -0.462
C9 2.009 1.629 -0.578
C10 2.211 0.885 -1.894
O11 1.467 -0.319 -1.961
H12 -0.327 -3.476 0.818
H13 0.468 -1.963 0.097
H14 -2.329 -3.452 1.970
H15 -1.590 0.275 1.912
H16 -2.454 0.008 0.400
H17 -1.419 2.091 0.008
H18 0.531 3.302 -0.734
H19 2.772 2.405 -0.497
H20 2.164 0.923 0.238
H21 1.955 1.541 -2.733
H22 3.258 0.599 -1.999
H23 0.606 -0.159 -1.566

**CC(=O)OCOC(=O)/C=C/F**

Relaxed:
Positions:
C1 -2.809 -1.783 0.309
C2 -1.985 -1.016 -0.675
O3 -2.392 -0.218 -1.473
O4 -0.669 -1.346 -0.550
C5 0.214 -0.648 -1.397
O6 0.523 0.618 -0.845
C7 1.513 0.623 0.084
O8 2.134 -0.354 0.409
C9 1.704 1.984 0.606
C10 2.651 2.182 1.515
F11 2.878 3.385 2.030
H12 -3.855 -1.531 0.179
H13 -2.484 -1.541 1.318
H14 -2.655 -2.850 0.162
H15 1.107 -1.256 -1.468
H16 -0.253 -0.445 -2.353
H17 1.078 2.786 0.246
H18 3.299 1.411 1.904

0.420 eV higher:
Positions:
C1 -2.797 -1.772 0.302
C2 -1.990 -0.985 -0.677
O3 -2.376 -0.186 -1.484
O4 -0.654 -1.360 -0.570
C5 0.218 -0.632 -1.361
O6 0.540 0.616 -0.805
C7 1.517 0.614 0.020
O8 2.161 -0.361 0.421
C9 1.750 1.961 0.602
C10 2.658 2.189 1.511
F11 2.877 3.406 2.032
H12 -3.902 -1.540 0.148
H13 -2.476 -1.569 1.285
H14 -2.673 -2.839 0.169
H15 1.097 -1.262 -1.473
H16 -0.260 -0.437 -2.345
H17 1.097 2.819 0.245
H18 3.291 1.410 1.881

**CSC[C@@H](CC=O)c1ccco1**

Relaxed:
Positions:
C1 -2.389 1.462 0.353
S2 -1.554 0.967 1.872
C3 -0.763 -0.569 1.353
C4 0.609 -0.405 0.685
C5 1.231 -1.775 0.407
C6 1.686 -2.507 1.638
O7 1.661 -2.051 2.756
C8 0.531 0.394 -0.565
C9 1.017 1.606 -0.931
C10 0.553 1.844 -2.267
C11 -0.178 0.758 -2.608
O12 -0.203 -0.143 -1.585
H13 -3.024 2.306 0.615
H14 -3.017 0.652 -0.013
H15 -1.690 1.770 -0.419
H16 -0.642 -1.157 2.262
H17 -1.445 -1.105 0.688
H18 1.255 0.139 1.375
H19 2.108 -1.677 -0.240
H20 0.537 -2.419 -0.140
H21 2.078 -3.525 1.460
H22 1.616 2.254 -0.317
H23 0.738 2.705 -2.883
H24 -0.715 0.475 -3.495

5.009 eV higher:
Positions:
C1 -2.518 1.439 0.319
S2 -1.503 0.980 1.820
C3 -0.800 -0.535 1.430
C4 0.706 -0.448 0.553
C5 1.254 -1.797 0.433
C6 1.524 -2.516 1.724
O7 1.654 -1.934 2.715
C8 0.632 0.444 -0.627
C9 1.069 1.604 -0.893
C10 0.632 1.941 -2.251
C11 -0.294 0.821 -2.626
O12 -0.093 -0.132 -1.492
H13 -2.994 2.212 0.654
H14 -2.939 0.590 -0.136
H15 -1.652 1.828 -0.284
H16 -0.701 -1.123 2.305
H17 -1.502 -0.993 0.649
H18 1.102 0.060 1.431
H19 2.047 -1.529 -0.271
H20 0.618 -2.376 -0.160
H21 2.178 -3.418 1.407
H22 1.656 2.274 -0.413
H23 0.876 2.602 -2.815
H24 -0.697 0.363 -3.473

**C#CC/N=C/C=C/c1ccc(Cl)cc1**

Relaxed:
Positions:
C1 2.704 -2.925 -4.553
C2 2.950 -2.142 -3.671
C3 3.254 -1.202 -2.590
N4 2.066 -0.454 -2.203
C5 1.672 -0.609 -1.001
C6 0.506 0.093 -0.496
C7 0.088 -0.060 0.772
C8 -1.065 0.587 1.394
C9 -1.926 1.442 0.697
C10 -3.008 2.035 1.326
C11 -3.240 1.776 2.673
Cl12 -4.593 2.513 3.458
C13 -2.406 0.933 3.391
C14 -1.326 0.345 2.746
H15 2.484 -3.606 -5.335
H16 3.997 -0.489 -2.947
H17 3.691 -1.750 -1.748
H18 2.194 -1.274 -0.302
H19 0.003 0.742 -1.200
H20 0.654 -0.726 1.417
H21 -1.755 1.647 -0.350
H22 -3.670 2.693 0.784
H23 -2.602 0.741 4.436
H24 -0.672 -0.313 3.302

10.848 eV higher:
Positions:
C1 2.728 -2.967 -4.424
C2 3.017 -2.059 -3.538
C3 3.363 -1.355 -2.660
N4 2.203 -0.354 -2.246
C5 1.645 -0.612 -0.771
C6 0.584 0.008 -0.428
C7 0.047 -0.247 0.761
C8 -1.129 0.345 1.383
C9 -1.884 1.491 0.550
C10 -3.083 2.063 1.203
C11 -3.148 1.833 2.694
Cl12 -4.691 2.393 3.438
C13 -2.554 0.791 3.478
C14 -1.301 0.279 2.767
H15 2.676 -3.542 -5.262
H16 4.231 -0.570 -2.891
H17 3.846 -1.704 -1.711
H18 2.200 -1.352 -0.256
H19 -0.231 0.650 -1.134
H20 0.654 -0.758 1.415
H21 -1.813 1.616 -0.252
H22 -3.609 2.768 0.593
H23 -2.665 0.824 4.429
H24 -0.711 -0.271 3.438